## Heats of reaction, calculated (isolated molecules, 298.15 K, ±3 kJ/mol)

reaction: type; ΔH (kJ/mol)
- NCc1nc(F)co1 + chlorine (ClCl) -> NC(Cl)c1nc(F)co1 + hydrogen chloride (Cl): chlorination of a saturated carbon; -128.2
- NCc1nc(F)co1 + nitric acid (O[N+](=O)[O-]) -> NCc1nc(F)c([N+](=O)[O-])o1 + water (O): nitration of the aromatic ring with nitric acid; -86.8
- NCc1nc(F)co1 + chlorine (ClCl) -> NCc1nc(F)c(Cl)o1 + hydrogen chloride (Cl): chlorination of the aromatic ring; -100.1
- NCc1nc(F)co1 + methane (C) -> methylamine (CN) + Cc1nc(F)co1: exchange of groups with methane; 14.1
- CON1CCC(Cl)CC1=O + chlorine (ClCl) -> CON1CCC(Cl)(Cl)CC1=O + hydrogen chloride (Cl): chlorination of a saturated carbon; -117.2
- CON1CCC(Cl)CC1=O -> CON1CC=CCC1=O + hydrogen chloride (Cl): loss of hydrogen chloride; 61.4
- CON1CCC(Cl)CC1=O + water (O) -> CON1CCC(O)CC1=O + hydrogen chloride (Cl): exchange of chlorine for hydroxyl; 17.8
- CON1CCC(Cl)CC1=O -> CON1CCC=CC1=O + hydrogen chloride (Cl): loss of hydrogen chloride; 55.0
- C=CC1=CC1C=O + hydrogen cyanide (C#N) -> C=CC1=CC1C(O)C#N: addition of hydrogen cyanide to the carbonyl group; -44.0
- C=CC1=CC1C=O + 1,3-butadiene (C=CC=C) -> O=CC1C=C1C1CC=CCC1: Diels-Alder reaction with 1,3-butadiene; -154.5
- C=CC1=CC1C=O + hydrogen peroxide (OO) -> C=CC1=CC1C(=O)O + water (O): oxidation of the C(=O)-H group with hydrogen peroxide; -364.8
- C=CC1=CC1C=O + water (O) -> C=CC1=CC1C(O)O: hydration of the carbonyl group; -19.2
- C=CC1CCC(C(C)C)C1 + hydrogen chloride (Cl) -> CC(C)C1CCC(CCCl)C1: addition of hydrogen chloride to the C=C bond; -61.9
- C=CC1CCC(C(C)C)C1 + hydrogen ([H][H]) -> CCC1CCC(C(C)C)C1: hydrogenation of the C=C bond; -124.2
- C=CC1CCC(C(C)C)C1 + hydrogen chloride (Cl) -> CC(C)C1CCC(C(C)Cl)C1: addition of hydrogen chloride to the C=C bond; -75.5
- C=CC1CCC(C(C)C)C1 + hydrogen bromide (Br) -> CC(C)C1CCC(CCBr)C1: addition of hydrogen bromide to the C=C bond; -71.2